# Enthalpies of isomers (computed, isolated molecules, 298.15 K)

## C21H26N2 (±0.04 eV)

isomer: enthalpy above the lowest of these (eV)
N[C@@H]1CC[C@@H]2CCCC[C@H]2[C@@H]1/C=N\c1cccc2ccccc12: 0.000
C#C[C@@H](Cc1cccc2c1CCCC2)[C@H](C#N)C1(N)CCCC1: 1.929
C#Cc1ccc(C(C)C)c([C@@H](NCc2ccccc2)N(C)C)c1: 2.569

## C11H18F2N2OS (±0.012 eV)

NC(=O)[C@@]12CCN[C@H]1CCS[C@@H](C(F)F)CC2: 0.000
NC(=O)[C@@]12CCN[C@H]1CCS[C@H](C(F)F)CC2: 0.041
NC(=O)[C@@]12CCN[C@@H]1CCS[C@H](C(F)F)CC2: 0.089
NC(=O)[C@@]12CCN[C@@H]1CCS[C@@H](C(F)F)CC2: 0.114

## C9H9F3N4O2 (±0.03 eV)

NC(=O)c1ncc2c(n1)CC[C@@H](OC(F)(F)F)N2: 0.000
Nc1nc(CCO)c(OC(F)(F)F)c2[nH]cnc12: 0.355

## C11H12O4S (±0.011 eV)

CS(=O)(=O)[C@@H]1COC(=O)[C@H]1c1ccccc1: 0.000
CS(=O)(=O)[C@@H]1COC(=O)[C@@H]1c1ccccc1: 0.117

## C9H10ClNO2 (±0.02 eV)

CC(C)c1cc(Cl)cc(C(=O)O)n1: 0.000
CCOc1cc(Cl)cc(C(N)=O)c1: 0.453
CNC(=O)c1c(Cl)cccc1CO: 0.542
CN(C)c1c(Cl)cccc1C(=O)O: 0.701
COc1cc(NC(C)=O)ccc1Cl: 0.772

## C12H14N2O5S (±0.013 eV)

COC(=O)[C@@]1(NS(=O)(=O)c2ccccn2)CC[C@H]1C=O: 0.000
COC(=O)[C@@]1(NS(=O)(=O)c2ccccn2)CC[C@@H]1C=O: 0.061